Computed deprotonation enthalpies of ONc1cccnn1 (isolated molecules, 298.15 K, ±1.9 kJ/mol)

ion formed     atom  deprotonation enthalpy (kJ/mol)
O[N-]c1cccnn1  N     1436.2
[O-]Nc1cccnn1  O     1467.1